Proton affinities, computed (gas phase, 298.15 K, ±0.5 kcal/mol):

BrC(c1c2ncncc2cc2ccnnc12)n1cncn1:

ion formed: atom | proton affinity (kcal/mol)
- BrC(c1c2ncncc2cc2ccn[nH+]c12)n1cncn1: N | 230.1
- BrC(c1c2ncncc2cc2ccnnc12)n1c[nH+]cn1: N | 228.1
- BrC(c1c2nnccc2cc2cnc[nH+]c12)n1cncn1: N | 227.0
- BrC(c1c2ncncc2cc2ccnnc12)n1cnc[nH+]1: N | 226.7
- BrC(c1c2ncncc2cc2cc[nH+]nc12)n1cncn1: N | 219.5
- BrC(c1c2nc[nH+]cc2cc2ccnnc12)n1cncn1: N | 213.5

BrC1CCCCCO1:

- BrC1CCCCC[OH+]1: O | 190.2

BrC1CCCN1:

- BrC1CCC[NH2+]1: N | 212.9

BrC1CCc2nnccc2C1:

- BrC1CCc2[nH+]nccc2C1: N | 226.7
- BrC1CCc2n[nH+]ccc2C1: N | 226.2

BrC1CNCC2CCCCC12:

- BrC1C[NH2+]CC2CCCCC12: N | 227.4

BrC1CNCS1:

- BrC1C[NH2+]CS1: N | 209.8
- BrC1CNC[SH+]1: S | 193.8

BrC1Cc2ccncc21:

- BrC1Cc2cc[nH+]cc21: N | 223.6

BrC1Cc2n[nH]nc21:

- BrC1Cc2[nH+][nH]nc21: N | 199.7
- BrC1Cc2n[nH][nH+]c21: N | 199.5

BrC1NCCCS1:

- BrC1[NH2+]CCCS1: N | 212.2
- BrC1NCCC[SH+]1: S | 197.2

BrCCOc1c[nH]nn1:

- BrCCOc1c[nH]n[nH+]1: N | 216.6
- BrCCOc1c[nH][nH+]n1: N | 205.2
- BrCC[OH+]c1c[nH]nn1: O | 184.4

BrCCc1nn[nH]n1:

- BrCCc1n[nH]n[nH+]1: N | 207.9
- BrCCc1nn[nH][nH+]1: N | 194.0
- BrCCc1n[nH][nH+]n1: N | 189.1

BrCONc1nnc[nH]1:

- BrCONc1n[nH+]c[nH]1: N | 222.5
- BrCONc1[nH]cn[nH+]1: N | 220.6
- BrCO[NH2+]c1nnc[nH]1: N | 190.1